Reaction enthalpies from bond strengths (computed, isolated molecules, 298.15 K, bond dissociation enthalpies in kJ/mol, ±2 kJ/mol)

C#CC1CCCC1 + BrBr → C#CBr + BrC1CCCC1: ΔH 12.3 kJ/mol
  broken: C-C in C#CC1CCCC1 508.8, Br-Br in BrBr 192.5
  formed: C-Br in C#CBr 398.6, C-Br in BrC1CCCC1 290.4

Cc1cc(N(C)CO)cc2c1CCCC2 + CCl → C + Cc1cc(N(C)CO)c(Cl)c2c1CCCC2: ΔH -21.9 kJ/mol
  broken: H-C in Cc1cc(N(C)CO)cc2c1CCCC2 467.1, C-Cl in CCl 349.7
  formed: H-C in C 438.0, C-Cl in Cc1cc(N(C)CO)c(Cl)c2c1CCCC2 400.7

CN(CC=O)C(=O)CC(N)=O + S → NS + CN(CC=O)C(=O)CC=O: ΔH 152.6 kJ/mol
  broken: N-C in CN(CC=O)C(=O)CC(N)=O 431.0, S-H in S 380.5
  formed: N-S in NS 278.6, C-H in CN(CC=O)C(=O)CC=O 380.3

C#CC1CCC(=O)C(O)C1 + OO → O=C1CCC(O)CC1O + C#CO: ΔH -184.1 kJ/mol
  broken: C-C in C#CC1CCC(=O)C(O)C1 519.1, O-O in OO 209.5
  formed: C-O in O=C1CCC(O)CC1O 400.4, C-O in C#CO 512.3

CP(C)c1ccncc1 + ClCl → CP(CCl)c1ccncc1 + Cl: ΔH -111.9 kJ/mol
  broken: C-H in CP(C)c1ccncc1 408.6, Cl-Cl in ClCl 242.0
  formed: C-Cl in CP(CCl)c1ccncc1 331.4, H-Cl in Cl 431.1